## Calculated vibrations of Clc1ncnc2ccccc12, C8H5ClN2 (gas phase, harmonic)

Harmonic vibrations (cm^-1): 104, 171, 221, 244, 410, 425, 456, 467, 519, 551, 587, 665, 690, 780, 807, 827, 851, 890, 977, 988, 1006, 1011, 1038, 1114, 1166, 1186, 1263, 1276, 1313, 1367, 1401, 1437, 1489, 1523, 1605, 1610, 1665, 3192, 3200, 3204, 3217, 3222
Zero-point energy: 299.9 kJ/mol
Entropy at 298.15 K (vibrations below 60 cm^-1 counted as 60): 369.7 J/(mol K)
Rotational constants (GHz): 1.617, 0.931, 0.591